## Conformers of O=C(O)N([C@@]1(S)CCCOC1)S(=O)(=O)[C@@H]1CC[C@@H]2NC[C@H](Br)C[C@@H]21, computed (isolated molecules, atoms numbered as in the SMILES, hydrogens last, machine-learned potential, ±0.4 kJ/mol)

conformer	shape	ΔE (kJ/mol)
1	O1-C2-O3-H25 -177°; O1-C2-N4-C5 -7°; C2-N4-C5-S6 63°; N4-C5-S6-H26 115°; C2-N4-S12-O13 30°; hydrogen bond O3-H···O13 1.66 Å	0.00
2	O1-C2-O3-H25 9°; O1-C2-N4-C5 47°; C2-N4-C5-S6 -77°; N4-C5-S6-H26 51°; C2-N4-S12-O13 -147°	6.28
3	O1-C2-O3-H25 11°; O1-C2-N4-C5 27°; C2-N4-C5-S6 157°; N4-C5-S6-H26 74°; C2-N4-S12-O13 137°	8.01
4	O1-C2-O3-H25 -2°; O1-C2-N4-C5 142°; C2-N4-C5-S6 -149°; N4-C5-S6-H26 -79°; C2-N4-S12-O13 -27°	19.13
5	O1-C2-O3-H25 1°; O1-C2-N4-C5 -142°; C2-N4-C5-S6 54°; N4-C5-S6-H26 -72°; C2-N4-S12-O13 163°	20.48